Conformers, computed (isolated molecules, atoms numbered as in the SMILES, hydrogens last, ±0.1 kcal/mol)

CC[C@@H](C)c1nnn(CS[C@@H]2CCS[C@@H]3CCCC[C@]3(SC)O2)n1

conformer: shape | relative energy (kcal/mol)
1: C1-C2-C3-C4 -57°; C2-C3-C5-N6 93°; N7-N8-C9-S10 115°; N8-C9-S10-C11 74°; C9-S10-C11-C12 -158°; S14 on C15 axial; S21 on C20 axial; O23 on C20 equatorial | 0.00
2: C1-C2-C3-C4 -58°; C2-C3-C5-N6 78°; N7-N8-C9-S10 -153°; N8-C9-S10-C11 61°; C9-S10-C11-C12 -177°; S14 on C15 axial; S21 on C20 axial; O23 on C20 equatorial | 0.43
3: C1-C2-C3-C4 66°; C2-C3-C5-N6 150°; N7-N8-C9-S10 109°; N8-C9-S10-C11 91°; C9-S10-C11-C12 -171°; S14 on C15 axial; S21 on C20 axial; O23 on C20 equatorial | 1.88
4: C1-C2-C3-C4 -63°; C2-C3-C5-N6 -142°; N7-N8-C9-S10 127°; N8-C9-S10-C11 -77°; C9-S10-C11-C12 177°; S14 on C15 axial; S21 on C20 axial; O23 on C20 equatorial | 3.23
5: C1-C2-C3-C4 64°; C2-C3-C5-N6 115°; N7-N8-C9-S10 -95°; N8-C9-S10-C11 -158°; C9-S10-C11-C12 67°; S14 on C15 axial; S21 on C20 axial; O23 on C20 equatorial | 4.89

CC[C@@H](C)c1nnn(CS[C@@H]2CCS[C@H]3CCCC[C@@]3(SC)O2)n1

1: C1-C2-C3-C4 178°; C2-C3-C5-N6 -73°; N7-N8-C9-S10 99°; N8-C9-S10-C11 79°; C9-S10-C11-C12 -161°; S14 on C15 axial; S21 on C20 axial; O23 on C20 equatorial | 0.00
2: C1-C2-C3-C4 178°; C2-C3-C5-N6 -56°; N7-N8-C9-S10 -88°; N8-C9-S10-C11 80°; C9-S10-C11-C12 -161°; S14 on C15 axial; S21 on C20 axial; O23 on C20 equatorial | 0.67
3: C1-C2-C3-C4 176°; C2-C3-C5-N6 90°; N7-N8-C9-S10 -90°; N8-C9-S10-C11 -106°; C9-S10-C11-C12 -157°; S14 on C15 equatorial; S21 on C20 equatorial; O23 on C20 axial | 1.85
4: C1-C2-C3-C4 64°; C2-C3-C5-N6 89°; N7-N8-C9-S10 57°; N8-C9-S10-C11 75°; C9-S10-C11-C12 71°; S14 on C15 axial; S21 on C20 axial; O23 on C20 equatorial | 8.23
5: C1-C2-C3-C4 -61°; C2-C3-C5-N6 66°; N7-N8-C9-S10 117°; N8-C9-S10-C11 -63°; C9-S10-C11-C12 90°; S14 on C15 axial; S21 on C20 axial; O23 on C20 equatorial | 9.63

CC[C@@H](C)c1nnn(CS[C@H]2CCS[C@@H]3CCCC[C@@]3(SC)O2)n1

1: C1-C2-C3-C4 175°; C2-C3-C5-N6 126°; N7-N8-C9-S10 -104°; N8-C9-S10-C11 -76°; C9-S10-C11-C12 120°; S14 on C15 equatorial; S21 on C20 axial; O23 on C20 equatorial | 0.00
2: C1-C2-C3-C4 -58°; C2-C3-C5-N6 79°; N7-N8-C9-S10 -123°; N8-C9-S10-C11 77°; C9-S10-C11-C12 172°; S14 on C15 equatorial; S21 on C20 axial; O23 on C20 equatorial | 1.93
3: C1-C2-C3-C4 63°; C2-C3-C5-N6 81°; N7-N8-C9-S10 -112°; N8-C9-S10-C11 98°; C9-S10-C11-C12 -175°; S14 on C15 equatorial; S21 on C20 axial; O23 on C20 equatorial | 2.30
4: C1-C2-C3-C4 174°; C2-C3-C5-N6 150°; N7-N8-C9-S10 -111°; N8-C9-S10-C11 62°; C9-S10-C11-C12 -86°; S14 on C15 equatorial; S21 on C20 axial; O23 on C20 equatorial | 2.93
5: C1-C2-C3-C4 -56°; C2-C3-C5-N6 116°; N7-N8-C9-S10 89°; N8-C9-S10-C11 72°; C9-S10-C11-C12 -91°; S14 on C15 equatorial; S21 on C20 axial; O23 on C20 equatorial | 3.87

CC[C@@H](C)n1ccc(NC(C)=O)c1

1: C1-C2-C3-C4 -180°; C2-C3-N5-C6 110°; C7-C8-N9-C10 179°; C8-N9-C10-C11 -179° | 0.00
2: C1-C2-C3-C4 62°; C2-C3-N5-C6 111°; C7-C8-N9-C10 178°; C8-N9-C10-C11 -178° | 1.29
3: C1-C2-C3-C4 -66°; C2-C3-N5-C6 -102°; C7-C8-N9-C10 -180°; C8-N9-C10-C11 179° | 1.46
4: C1-C2-C3-C4 63°; C2-C3-N5-C6 -65°; C7-C8-N9-C10 -179°; C8-N9-C10-C11 179° | 1.58
5: C1-C2-C3-C4 -66°; C2-C3-N5-C6 75°; C7-C8-N9-C10 -179°; C8-N9-C10-C11 179° | 1.59